Reaction enthalpies from bond strengths (computed, isolated molecules, 298.15 K, bond dissociation enthalpies in kcal/mol, machine-learned potential, ±0.4 kcal/mol):

C=CCSCN + [H][H] → CN + C=CCS; broken C-S in C=CCSCN 69.5, H-H in [H][H] 104.1; formed C-H in CN 92.7, S-H in C=CCS 87.7; ΔH 173.6 - 180.4 = -6.8 kcal/mol